# Computed reaction enthalpies from bond strengths (isolated molecules, 298.15 K, bond dissociation enthalpies in kcal/mol, from a machine-learned potential, ±0.5 kcal/mol)

COC(CCC#N)(OC)SC + [H][H] (hydrogen) -> CC#N (acetonitrile) + COC(C)(OC)SC; broken C-C in COC(CCC#N)(OC)SC 84.2, H-H in [H][H] (hydrogen) 104.1; formed C-H in CC#N (acetonitrile) 96.3, C-H in COC(C)(OC)SC 103.4; ΔH 188.3 - 199.7 = -11.4 kcal/mol